Reaction energies, calculated (gas phase, 298.15 K, machine-learned potential, ±0.8 kcal/mol)

reaction: type; reaction enthalpy (kcal/mol); Gibbs energy of reaction (kcal/mol); log10 K
- Cc1cccc(C(=O)OCN)c1 + O (water) -> Cc1cccc(C(=O)O)c1 + NCO: hydrolysis of the C(=O)-O bond; 3.9; 2.6; -1.9
- Cc1cccc(C(=O)OCN)c1 + ClCl (chlorine) -> Cc1cc(C(=O)OCN)ccc1Cl + Cl (hydrogen chloride): chlorination of the aromatic ring; -30.2; -29.1; 21.4
- Cc1cccc(C(=O)OCN)c1 + ClCl (chlorine) -> Cc1cccc(C(=O)OC(N)Cl)c1 + Cl (hydrogen chloride): chlorination of a saturated carbon; -30.3; -29.4; 21.5
- Cc1cccc(C(=O)OCN)c1 + ClCl (chlorine) -> NCOC(=O)c1cccc(CCl)c1 + Cl (hydrogen chloride): chlorination of a saturated carbon; -26.9; -25.8; 18.9
- Cc1cccc(C(=O)OCN)c1 + C (methane) -> Cc1cccc(C)c1 + NCOC=O: exchange of groups with methane; 10.3; 7.2; -5.3
- Cc1cccc(C(=O)OCN)c1 + ClCl (chlorine) -> Cc1cc(Cl)cc(C(=O)OCN)c1 + Cl (hydrogen chloride): chlorination of the aromatic ring; -29.2; -28.8; 21.1
- Cc1cccc(C(=O)OCN)c1 + O[N+](=O)[O-] (nitric acid) -> Cc1cc(C(=O)OCN)ccc1[N+](=O)[O-] + O (water): nitration of the aromatic ring with nitric acid; -27.8; -25.7; 18.8
- Cc1cccc(C(=O)OCN)c1 + O[N+](=O)[O-] (nitric acid) -> Cc1cc(C(=O)OCN)cc([N+](=O)[O-])c1 + O (water): nitration of the aromatic ring with nitric acid; -30.2; -28.9; 21.2
- Cc1cccc(C(=O)OCO)c1 -> Cc1cccc(C(=O)OC=O)c1 + [H][H] (hydrogen): loss of hydrogen from the alcohol; 14.6; 5.1; -3.7
- Cc1cccc(C(=O)OCO)c1 + ClCl (chlorine) -> O=C(OCO)c1cccc(CCl)c1 + Cl (hydrogen chloride): chlorination of a saturated carbon; -26.7; -25.7; 18.8
- Cc1cccc(C(=O)OCO)c1 + O[N+](=O)[O-] (nitric acid) -> Cc1ccc([N+](=O)[O-])c(C(=O)OCO)c1 + O (water): nitration of the aromatic ring with nitric acid; -23.9; -22.4; 16.4
- Cc1cccc(C(=O)OCO)c1 + C (methane) -> Cc1cccc(C)c1 + O=COCO: exchange of groups with methane; 10.8; 7.9; -5.8
- Cc1cccc(C(=O)OCO)c1 + O (water) -> Cc1cccc(C(=O)O)c1 + OCO: hydrolysis of the C(=O)-O bond; 3.6; 2.2; -1.6
- Cc1cccc(C(=O)OCO)c1 + ClCl (chlorine) -> Cc1ccc(Cl)c(C(=O)OCO)c1 + Cl (hydrogen chloride): chlorination of the aromatic ring; -23.9; -23.4; 17.1
- Cc1cccc(C(=O)OCO)c1 + O[N+](=O)[O-] (nitric acid) -> Cc1cc(C(=O)OCO)cc([N+](=O)[O-])c1 + O (water): nitration of the aromatic ring with nitric acid; -29.6; -28.2; 20.7
- Cc1cccc(C(=O)OCO)c1 + ClCl (chlorine) -> Cc1cccc(C(=O)OC(O)Cl)c1 + Cl (hydrogen chloride): chlorination of a saturated carbon; -29.9; -28.9; 21.2
- Cc1cccc(C(=O)OCc2ccccc2)c1 + O[N+](=O)[O-] (nitric acid) -> Cc1cccc(C(=O)OCc2ccccc2[N+](=O)[O-])c1 + O (water): nitration of the aromatic ring with nitric acid; -28.4; -26.3; 19.3
- Cc1cccc(C(=O)OCc2ccccc2)c1 + ClCl (chlorine) -> Cc1cccc(C(=O)OCc2ccccc2)c1Cl + Cl (hydrogen chloride): chlorination of the aromatic ring; -25.0; -23.7; 17.4
- Cc1cccc(C(=O)OCc2ccccc2)c1 + C (methane) -> Cc1cccc(C)c1 + O=COCc1ccccc1: exchange of groups with methane; 10.4; 6.7; -4.9
- Cc1cccc(C(=O)OCc2ccccc2)c1 + ClCl (chlorine) -> Cc1cccc(C(=O)OCc2ccc(Cl)cc2)c1 + Cl (hydrogen chloride): chlorination of the aromatic ring; -29.5; -28.8; 21.1
- Cc1cccc(C(=O)OCc2ccccc2)c1 + O (water) -> Cc1cccc(C(=O)O)c1 + OCc1ccccc1 (benzyl alcohol): hydrolysis of the C(=O)-O bond; 4.3; 1.6; -1.1
- Cc1cccc(C(=O)OCc2ccccc2)c1 + O[N+](=O)[O-] (nitric acid) -> Cc1cccc(C(=O)OCc2cccc([N+](=O)[O-])c2)c1 + O (water): nitration of the aromatic ring with nitric acid; -30.6; -28.8; 21.1
- Cc1cccc(C(=O)OCc2ccccc2)c1 + ClCl (chlorine) -> Cc1cccc(C(=O)OC(Cl)c2ccccc2)c1 + Cl (hydrogen chloride): chlorination of a saturated carbon; -29.4; -29.0; 21.3
- Cc1cccc(C(=O)OCc2ccccc2)c1 + ClCl (chlorine) -> O=C(OCc1ccccc1)c1cccc(CCl)c1 + Cl (hydrogen chloride): chlorination of a saturated carbon; -26.9; -25.6; 18.8